Computed conformers (isolated molecules, atoms numbered as in the SMILES, hydrogens last, from a machine-learned potential, ±0.1 kcal/mol):

C#C[C@@H]1N[C@H]1C1CCC1

conformer: shape; relative energy (kcal/mol)
- 1: N4-C5-C6-C7 -68°; 0.00
- 2: N4-C5-C6-C7 -90°; 0.72
- 3: N4-C5-C6-C7 -76°; 1.06
- 4: N4-C5-C6-C7 -93°; 1.41
- 5: N4-C5-C6-C7 51°; 1.50

O=[N+]([O-])[C@@H](Br)CB(O)O

conformer: shape | relative energy (kcal/mol)
- 1: O1-N2-C4-Br5 -57°; N2-C4-C6-B7 -74°; C4-C6-B7-O8 30°; C6-B7-O8-H13 0°; C6-B7-O9-H14 -177°; hydrogen bond O8-H···O1 1.91 Å | 0.00
- 2: O1-N2-C4-Br5 78°; N2-C4-C6-B7 56°; C4-C6-B7-O8 -162°; C6-B7-O8-H13 -179°; C6-B7-O9-H14 -178° | 2.67
- 3: O1-N2-C4-Br5 -63°; N2-C4-C6-B7 173°; C4-C6-B7-O8 147°; C6-B7-O8-H13 177°; C6-B7-O9-H14 180° | 3.48
- 4: O1-N2-C4-Br5 15°; N2-C4-C6-B7 -57°; C4-C6-B7-O8 10°; C6-B7-O8-H13 178°; C6-B7-O9-H14 1° | 3.76
- 5: O1-N2-C4-Br5 -176°; N2-C4-C6-B7 -62°; C4-C6-B7-O8 27°; C6-B7-O8-H13 180°; C6-B7-O9-H14 -177° | 5.32